# Enthalpies of isomers of C8H11NO3S, calculated (isolated molecules, 298.15 K, from a machine-learned potential, ±0.2 kcal/mol)

isomer,relative enthalpy (kcal/mol)
C=C[C@@H](CC#N)OC(=O)C[S@](C)=O,0.0
C=C[C@@H](CC#N)OC(=O)C[S@@](C)=O,0.1